# Enthalpies of isomers, calculated (isolated molecules, 298.15 K, ±0.2 kcal/mol)

## C9H17NO2S

isomer	ΔH relative to the lowest isomer listed (kcal/mol)
CC(C)(C)[C@@H]1CSC[C@@H]([N+](=O)[O-])C1	3.8
CC(C)(C)[C@@H]1CSC[C@H]([N+](=O)[O-])C1	0.0

## C6H12O3

isomer	ΔH relative to the lowest isomer listed (kcal/mol)
COC[C@@H]1O[C@H]1CCO	58.0
COC[C@@H](C)OC(C)=O	17.4
COC(=O)C(C)(C)CO	8.3
CC(=O)O[C@@H](C)CCO	3.9
CC(=O)OC(C)(C)CO	3.4
COC(=O)CC(C)(C)O	3.3
CC(=O)OCC(C)(C)O	1.9
CC(C)(CCO)C(=O)O	0.0

## C6H6F3NO3

isomer	ΔH relative to the lowest isomer listed (kcal/mol)
O=C(/C=C\CC(F)(F)F)C[N+](=O)[O-]	0.6
O=C(/C=C/CC(F)(F)F)C[N+](=O)[O-]	0.0